Calculated conformers (isolated molecules, atoms numbered as in the SMILES, hydrogens last, ±0.1 kcal/mol)

NCc1ccc(C(F)(F)F)cc1NO

| conformer | shape | energy above the lowest (kcal/mol) |
| --- | --- | --- |
| 1 | H15-N1-C2-C3 -177°; N1-C2-C3-C4 -121°; C5-C6-C7-F8 -95°; C11-C12-N13-O14 20°; C12-N13-O14-H23 -122°; hydrogen bond N13-H···N1 2.11 Å | 0.00 |
| 2 | H15-N1-C2-C3 -179°; N1-C2-C3-C4 -112°; C5-C6-C7-F8 57°; C11-C12-N13-O14 100°; C12-N13-O14-H23 78°; hydrogen bond O14-H···N1 1.88 Å | 2.31 |
| 3 | H15-N1-C2-C3 -177°; N1-C2-C3-C4 129°; C5-C6-C7-F8 94°; C11-C12-N13-O14 46°; C12-N13-O14-H23 -124°; hydrogen bond N13-H···N1 2.22 Å | 3.63 |
| 4 | H15-N1-C2-C3 -58°; N1-C2-C3-C4 -3°; C5-C6-C7-F8 -22°; C11-C12-N13-O14 -19°; C12-N13-O14-H23 122° | 4.34 |
| 5 | H15-N1-C2-C3 175°; N1-C2-C3-C4 -110°; C5-C6-C7-F8 -85°; C11-C12-N13-O14 167°; C12-N13-O14-H23 -39°; hydrogen bond O14-H···N1 1.84 Å | 4.90 |

NCc1ccc(C(F)F)cc1

| conformer | shape | energy above the lowest (kcal/mol) |
| --- | --- | --- |
| 1 | H12-N1-C2-C3 174°; N1-C2-C3-C4 -40°; C5-C6-C7-F8 -44° | 0.00 |
| 2 | H12-N1-C2-C3 58°; N1-C2-C3-C4 -88°; C5-C6-C7-F8 32° | 0.14 |

NCc1ccc(C(F)F)nc1

| conformer | shape | energy above the lowest (kcal/mol) |
| --- | --- | --- |
| 1 | H12-N1-C2-C3 -175°; N1-C2-C3-C4 46°; C5-C6-C7-F8 60° | 0.00 |
| 2 | H12-N1-C2-C3 -67°; N1-C2-C3-C4 141°; C5-C6-C7-F8 41° | 0.59 |
| 3 | H12-N1-C2-C3 67°; N1-C2-C3-C4 -138°; C5-C6-C7-F8 57° | 0.60 |
| 4 | H12-N1-C2-C3 58°; N1-C2-C3-C4 81°; C5-C6-C7-F8 57° | 0.65 |

NCc1ccc(C(N)=O)c(C(F)(F)F)c1

| conformer | shape | energy above the lowest (kcal/mol) |
| --- | --- | --- |
| 1 | H16-N1-C2-C3 70°; N1-C2-C3-C4 -149°; C5-C6-C7-N8 -128°; C6-C7-N8-H22 -175°; C6-C10-C11-F12 -78° | 0.00 |
| 2 | H16-N1-C2-C3 59°; N1-C2-C3-C4 89°; C5-C6-C7-N8 -128°; C6-C7-N8-H22 -175°; C6-C10-C11-F12 -78° | 0.55 |
| 3 | H16-N1-C2-C3 173°; N1-C2-C3-C4 -32°; C5-C6-C7-N8 -55°; C6-C7-N8-H22 -174°; C6-C10-C11-F12 -158° | 1.05 |
| 4 | H16-N1-C2-C3 57°; N1-C2-C3-C4 -93°; C5-C6-C7-N8 54°; C6-C7-N8-H22 21°; C6-C10-C11-F12 40° | 1.68 |